## Proton affinities of CCCC(N)c1ccc(F)cc1 (computed, gas phase, 298.15 K, machine-learned potential, ±0.02 eV)

ion formed	atom	proton affinity (eV)
CCCC([NH3+])c1ccc(F)cc1	N	9.598